Reaction thermochemistry, computed (gas phase, 298.15 K, from a machine-learned potential, ±4 kJ/mol):

reaction: type | ΔH (kJ/mol) | ΔG (kJ/mol)
O=C1CC(Cc2ccccc2)CN1O + ClCl → O=C1CC(Cc2ccccc2)C(Cl)N1O + Cl: chlorination of a saturated carbon | -133.7 | -129.5
O=C1CC(Cc2ccccc2)CN1O + O[N+](=O)[O-] → O=C1CC(Cc2ccccc2[N+](=O)[O-])CN1O + O: nitration of the aromatic ring with nitric acid | -116.1 | -107.9
O=C1CC(Cc2ccccc2)CN1O + O[N+](=O)[O-] → O=C1CC(Cc2cccc([N+](=O)[O-])c2)CN1O + O: nitration of the aromatic ring with nitric acid | -125.6 | -118.5
O=C1CC(Cc2ccccc2)CN1O + ClCl → O=C1C(Cl)C(Cc2ccccc2)CN1O + Cl: chlorination of a saturated carbon | -111.0 | -108.9
O=C1CC(Cc2ccccc2)CN1[N+](=O)[O-] + O[N+](=O)[O-] → O=C1CC(Cc2cccc([N+](=O)[O-])c2)CN1[N+](=O)[O-] + O: nitration of the aromatic ring with nitric acid | -124.5 | -116.8
O=C1CC(Cc2ccccc2)CN1[N+](=O)[O-] + C → CC1CC(=O)N([N+](=O)[O-])C1 + Cc1ccccc1: exchange of groups with methane | 13.4 | -0.1
O=C1CC(Cc2ccccc2)CN1[N+](=O)[O-] + ClCl → O=C1C(Cl)C(Cc2ccccc2)CN1[N+](=O)[O-] + Cl: chlorination of a saturated carbon | -109.3 | -105.7
O=C1CC(Cc2ccccc2)CN1[N+](=O)[O-] + ClCl → O=C1CC(Cc2cccc(Cl)c2)CN1[N+](=O)[O-] + Cl: chlorination of the aromatic ring | -122.0 | -118.6
O=C1CC(Cl)CN1Br + ClCl → O=C1C(Cl)C(Cl)CN1Br + Cl: chlorination of a saturated carbon | -106.5 | -104.4
O=C1CC(Cl)CN1Br + ClCl → O=C1CC(Cl)(Cl)CN1Br + Cl: chlorination of a saturated carbon | -108.9 | -106.1
O=C1CC(Cl)CN1Br → O=C1CC=CN1Br + Cl: loss of hydrogen chloride | 55.5 | 9.6
O=C1CC(Cl)CN1C(F)(F)F → O=C1C=CCN1C(F)(F)F + Cl: loss of hydrogen chloride | 43.0 | -1.9
O=C1CC(Cl)CN1C(F)(F)F + ClCl → O=C1C(Cl)C(Cl)CN1C(F)(F)F + Cl: chlorination of a saturated carbon | -106.0 | -102.9
O=C1CC(Cl)CN1C(F)(F)F + O → O=C1CC(O)CN1C(F)(F)F + Cl: exchange of chlorine for hydroxyl | 14.7 | 16.8
O=C1CC(Cl)CN1C(F)(F)F → O=C1CC=CN1C(F)(F)F + Cl: loss of hydrogen chloride | 51.5 | 5.7